**Deprotonation enthalpies (computed, isolated molecules, 298.15 K, ±2 kJ/mol)**

CC(C)C1=NNCC1

ion formed	atom	deprotonation enthalpy (kJ/mol)
CC(C)C1=N[N-]CC1	N	1573

COC(=O)CC=CC(=O)Cc1ccccc1

ion formed	atom	deprotonation enthalpy (kJ/mol)
COC(=O)[CH-]C=CC(=O)Cc1ccccc1	C	1393
COC(=O)CC=CC(=O)[CH-]c1ccccc1	C	1437

CC(CCc1ccccc1)OC(=O)CC(F)F

ion formed	atom	deprotonation enthalpy (kJ/mol)
CC(CCc1ccccc1)OC(=O)[CH-]C(F)F	C	1472

CCC=CS

ion formed	atom	deprotonation enthalpy (kJ/mol)
CCC=C[S-]	S	1440

CNCCC1CCCN1

ion formed	atom	deprotonation enthalpy (kJ/mol)
CNCCC1CCC[N-]1	N	1592
C[N-]CCC1CCCN1	N	1606

CC(=O)Oc1ccccc1C1CC1

ion formed	atom	deprotonation enthalpy (kJ/mol)
[CH2-]C(=O)Oc1ccccc1C1CC1	C	1518

O=S(=O)(O)Cc1ccc(C(F)(F)F)cc1

ion formed	atom	deprotonation enthalpy (kJ/mol)
O=S(=O)([O-])Cc1ccc(C(F)(F)F)cc1	O	1297
O=S(=O)(O)[CH-]c1ccc(C(F)(F)F)cc1	C	1424

CCOC(=O)C(N)[N+](=O)[O-]

ion formed	atom	deprotonation enthalpy (kJ/mol)
CCOC(=O)[C-](N)[N+](=O)[O-]	C	1429

CN(C)c1cccc(S(C)(=O)=O)c1

ion formed	atom	deprotonation enthalpy (kJ/mol)
[CH2-]S(=O)(=O)c1cccc(N(C)C)c1	C	1531

O=C(CCO)NO

ion formed	atom	deprotonation enthalpy (kJ/mol)
O=C(CCO)[N-]O	N	1399
O=C(CCO)N[O-]	O	1431
O=C([CH-]CO)NO	C	1496

CC(CC#N)CC(=O)O

ion formed	atom	deprotonation enthalpy (kJ/mol)
CC(CC#N)CC(=O)[O-]	O	1406
CC([CH-]C(=O)O)CC#N	C	1492
CC([CH-]C#N)CC(=O)O	C	1514